A relaxed molecule, calculated positions (Å). Atoms in no particular order

| atom | x (Å) | y (Å) | z (Å) |
| --- | --- | --- | --- |
| C1 | 1.721 | -0.366 | -0.555 |
| H2 | 0.723 | 1.516 | -0.429 |
| C3 | -3.112 | -0.660 | -1.584 |
| S4 | -1.732 | -1.444 | -2.218 |
| H5 | 1.651 | 2.135 | 1.882 |
| H6 | 2.469 | 1.606 | -0.377 |
| H7 | 1.423 | 0.263 | 3.390 |
| H8 | 1.365 | -0.912 | 1.962 |
| H9 | 0.962 | -2.103 | -1.411 |
| C10 | 1.576 | 1.130 | 1.481 |
| H11 | 2.718 | -0.788 | -0.596 |
| C12 | 0.714 | -1.132 | -0.998 |
| C13 | -2.805 | 0.075 | -0.475 |
| H14 | -0.995 | 0.471 | 0.734 |
| H15 | -4.072 | -0.782 | -2.058 |
| C16 | 1.612 | 1.027 | -0.021 |
| C17 | -0.703 | -0.785 | -0.999 |
| C18 | 1.449 | 0.105 | 2.322 |
| C19 | -1.428 | 0.002 | -0.136 |
| H20 | -3.535 | 0.639 | 0.085 |

Bonds of each atom but hydrogen, with their lengths:
C1: H11 1.083, C12 1.341, C16 1.496
C3: S4 1.709, C13 1.365, H15 1.078
S4: C3 1.709, C17 1.726
C10: H5 1.085, C16 1.506, C18 1.332
C12: C1 1.341, H9 1.084, C17 1.459
C13: C3 1.365, C19 1.420, H20 1.079
C16: C1 1.496, H2 1.094, H6 1.094, C10 1.506
C17: S4 1.726, C12 1.459, C19 1.375
C18: H7 1.080, H8 1.082, C10 1.332
C19: C13 1.420, H14 1.079, C17 1.375

Double bonds: C1=C12, C10=C18
Aromatic bonds: C3:S4, C3:C13, S4:C17, C13:C19, C17:C19

SMILES: C=CC/C=C\c1cccs1

Atoms in the order of the SMILES: C18, C10, C16, C1, C12, C17, C19, C13, C3, S4